# Computed effects of one substituent (isolated molecules, 298.15 K, ±0.6 kcal/mol)

## Bond dissociation enthalpy

substituent: molecule; product; bond dissociation enthalpy (kcal/mol)
vinyl: C=CCC(CO)OC(F)(F)F; [CH2]C(CC=C)OC(F)(F)F + [OH]; 95.7
H: CC(CO)OC(F)(F)F; [CH2]C(C)OC(F)(F)F + [OH]; 95.8
carbamoyl: NC(=O)CC(CO)OC(F)(F)F; [CH2]C(CC(N)=O)OC(F)(F)F + [OH]; 95.9
bromo: OCC(CBr)OC(F)(F)F; [OH] + [CH2]C(CBr)OC(F)(F)F; 96.0
trifluoromethyl: OCC(CC(F)(F)F)OC(F)(F)F; [OH] + [CH2]C(CC(F)(F)F)OC(F)(F)F; 96.1
4-cyanophenyl: N#Cc1ccc(CC(CO)OC(F)(F)F)cc1; [CH2]C(Cc1ccc(C#N)cc1)OC(F)(F)F + [OH]; 96.3
aminomethyl: NCCC(CO)OC(F)(F)F; [CH2]C(CCN)OC(F)(F)F + [OH]; 98.1

## Hydrogenation of the C=O bond with [H][H]

substituent: molecule; product; reaction enthalpy (kcal/mol)
cyano: C=CCC(=O)c1cccc(C#N)c1; C=CCC(O)c1cccc(C#N)c1; -15.4
trifluoromethyl: C=CCC(=O)c1cccc(C(F)(F)F)c1; C=CCC(O)c1cccc(C(F)(F)F)c1; -14.9
methylsulfonyl: C=CCC(=O)c1cccc(S(C)(=O)=O)c1; C=CCC(O)c1cccc(S(C)(=O)=O)c1; -14.9
ethynyl: C#Cc1cccc(C(=O)CC=C)c1; C#Cc1cccc(C(O)CC=C)c1; -14.3
carbamoyl: C=CCC(=O)c1cccc(C(N)=O)c1; C=CCC(O)c1cccc(C(N)=O)c1; -14.2
hydroxymethyl: C=CCC(=O)c1cccc(CO)c1; C=CCC(O)c1cccc(CO)c1; -14.1
carboxy: C=CCC(=O)c1cccc(C(=O)O)c1; C=CCC(O)c1cccc(C(=O)O)c1; -14.0
bromo: C=CCC(=O)c1cccc(Br)c1; C=CCC(O)c1cccc(Br)c1; -14.0
phenyl: C=CCC(=O)c1cccc(-c2ccccc2)c1; C=CCC(O)c1cccc(-c2ccccc2)c1; -13.9
acetamido: C=CCC(=O)c1cccc(NC(C)=O)c1; C=CCC(O)c1cccc(NC(C)=O)c1; -13.8
benzyl: C=CCC(=O)c1cccc(Cc2ccccc2)c1; C=CCC(O)c1cccc(Cc2ccccc2)c1; -13.8
amino: C=CCC(=O)c1cccc(N)c1; C=CCC(O)c1cccc(N)c1; -13.7
aminomethyl: C=CCC(=O)c1cccc(CN)c1; C=CCC(O)c1cccc(CN)c1; -13.6
mercapto: C=CCC(=O)c1cccc(S)c1; C=CCC(O)c1cccc(S)c1; -13.5
hydroxy: C=CCC(=O)c1cccc(O)c1; C=CCC(O)c1cccc(O)c1; -13.4
isopropyl: C=CCC(=O)c1cccc(C(C)C)c1; C=CCC(O)c1cccc(C(C)C)c1; -13.2
methyl: C=CCC(=O)c1cccc(C)c1; C=CCC(O)c1cccc(C)c1; -13.1
methoxy: C=CCC(=O)c1cccc(OC)c1; C=CCC(O)c1cccc(OC)c1; -13.1
dimethylamino: C=CCC(=O)c1cccc(N(C)C)c1; C=CCC(O)c1cccc(N(C)C)c1; -12.9
cyclopropyl: C=CCC(=O)c1cccc(C2CC2)c1; C=CCC(O)c1cccc(C2CC2)c1; -12.5

## Proton affinity

substituent: molecule; product; proton affinity (kcal/mol)
cyano: N#CCOc1cccc(C=O)c1; N#CC[OH+]c1cccc(C=O)c1; 171.2
trifluoromethyl: O=Cc1cccc(OCC(F)(F)F)c1; O=Cc1cccc([OH+]CC(F)(F)F)c1; 173.7
nitro: O=Cc1cccc(OC[N+](=O)[O-])c1; O=Cc1cccc([OH+]C[N+](=O)[O-])c1; 174.5
fluoro: O=Cc1cccc(OCF)c1; O=Cc1cccc([OH+]CF)c1; 175.2
chloro: O=Cc1cccc(OCCl)c1; O=Cc1cccc([OH+]CCl)c1; 175.8
H: COc1cccc(C=O)c1; C[OH+]c1cccc(C=O)c1; 182.6
methylsulfonyl: CS(=O)(=O)COc1cccc(C=O)c1; CS(=O)(=O)C[OH+]c1cccc(C=O)c1; 183.5
ethynyl: C#CCOc1cccc(C=O)c1; C#CC[OH+]c1cccc(C=O)c1; 183.7
hydroxy: O=Cc1cccc(OCO)c1; O=Cc1cccc([OH+]CO)c1; 184.8
mercapto: O=Cc1cccc(OCS)c1; O=Cc1cccc([OH+]CS)c1; 185.0
methoxy: COCOc1cccc(C=O)c1; COC[OH+]c1cccc(C=O)c1; 187.2
ethyl: CCCOc1cccc(C=O)c1; CCC[OH+]c1cccc(C=O)c1; 188.2
carboxy: O=Cc1cccc(OCC(=O)O)c1; O=Cc1cccc([OH+]CC(=O)O)c1; 188.3
vinyl: C=CCOc1cccc(C=O)c1; C=CC[OH+]c1cccc(C=O)c1; 188.6
methylthio: CSCOc1cccc(C=O)c1; CSC[OH+]c1cccc(C=O)c1; 189.0
tert-butyl: CC(C)(C)COc1cccc(C=O)c1; CC(C)(C)C[OH+]c1cccc(C=O)c1; 190.1
acetoxy: CC(=O)OCOc1cccc(C=O)c1; CC(=O)OC[OH+]c1cccc(C=O)c1; 190.4
hydroxymethyl: O=Cc1cccc(OCCO)c1; O=Cc1cccc([OH+]CCO)c1; 192.6
acetyl: CC(=O)COc1cccc(C=O)c1; CC(=O)C[OH+]c1cccc(C=O)c1; 194.0
benzyl: O=Cc1cccc(OCCc2ccccc2)c1; O=Cc1cccc([OH+]CCc2ccccc2)c1; 196.4